# Reaction thermochemistry (computed, isolated molecules, 298.15 K, machine-learned potential, ±0.9 kcal/mol)

{"reaction": "CCCO + O=C(O)c1cccc(-c2ccccc2)c1 = CCCOC(=O)c1cccc(-c2ccccc2)c1 + O", "reaction_enthalpy_kcal_per_mol": -5.1}
{"reaction": "CCC(Cl)OC(=O)c1cccc(-c2ccccc2)c1 + Cl = CCCOC(=O)c1cccc(-c2ccccc2)c1 + ClCl", "reaction_enthalpy_kcal_per_mol": 30.7}
{"reaction": "CCCOC=O + COC(=O)c1cccc(C)c1 = CCCOC(=O)c1cccc(C(=O)OC)c1 + C", "reaction_enthalpy_kcal_per_mol": -9.8}
{"reaction": "CCCOC(=O)c1cccc(C(=O)O)c1 + CO = CCCOC(=O)c1cccc(C(=O)OC)c1 + O", "reaction_enthalpy_kcal_per_mol": -5.0}
{"reaction": "CCCOC(=O)c1cccc(C(C)(C)CCl)c1 + Cl = CCCOC(=O)c1cccc(C(C)(C)C)c1 + ClCl", "reaction_enthalpy_kcal_per_mol": 28.3}
{"reaction": "CCCOC(=O)c1cc(Cl)cc(C(C)(C)C)c1 + Cl = CCCOC(=O)c1cccc(C(C)(C)C)c1 + ClCl", "reaction_enthalpy_kcal_per_mol": 29.5}